**Bond strengths (calculated, isolated molecules, 298.15 K, ±0.5 kcal/mol)**

OB(O)c1nnn[nH]1:

| bond | radicals formed | bond dissociation enthalpy (kcal/mol) |
| --- | --- | --- |
| N-H | OB(O)C1=NN=N[N]1 + [H] | 115.5 |
| O-H | [O]B(O)c1nnn[nH]1 + [H] | 119.8 |
| C-B | O[B]O + [c]1nnn[nH]1 | 132.3 |
| B-O | [OH] + O[B]c1nnn[nH]1 | 153.2 |

O=C1C=CC(=O)C(c2ccc(C(F)(F)F)cc2)=C1:

| bond | radicals formed | bond dissociation enthalpy (kcal/mol) |
| --- | --- | --- |
| C-C | O=C1C=CC(=O)C(c2cc[c]cc2)=C1 + F[C](F)F | 110.2 |
| C-H | O=C1[C]=C(c2ccc(C(F)(F)F)cc2)C(=O)C=C1 + [H] | 113.0 |
| C-H | O=C1C=[C]C(=O)C(c2ccc(C(F)(F)F)cc2)=C1 + [H] | 113.2 |
| C-H | O=C1[C]=CC(=O)C(c2ccc(C(F)(F)F)cc2)=C1 + [H] | 113.3 |
| C-H | O=C1C=CC(=O)C(c2[c]cc(C(F)(F)F)cc2)=C1 + [H] | 113.3 |
| C-H | O=C1C=CC(=O)C(c2c[c]c(C(F)(F)F)cc2)=C1 + [H] | 114.4 |
| C-F | O=C1C=CC(=O)C(c2ccc([C](F)F)cc2)=C1 + [F] | 117.4 |
| C-C | O=C1[C]=CC(=O)C=C1 + FC(F)(F)c1cc[c]cc1 | 117.7 |

CN(C)c1cccc(-c2ccccc2)c1:

| bond | radicals formed | bond dissociation enthalpy (kcal/mol) |
| --- | --- | --- |
| C-N | [CH3] + C[N]c1cccc(-c2ccccc2)c1 | 69.8 |
| C-H | [CH2]N(C)c1cccc(-c2ccccc2)c1 + [H] | 90.1 |
| C-N | C[N]C + [c]1cccc(-c2ccccc2)c1 | 94.5 |
| C-H | CN(C)c1[c]c(-c2ccccc2)ccc1 + [H] | 111.1 |
| C-H | CN(C)c1[c]ccc(-c2ccccc2)c1 + [H] | 111.4 |
| C-H | CN(C)c1c[c]cc(-c2ccccc2)c1 + [H] | 112.2 |
| C-H | CN(C)c1cccc(-c2[c]cccc2)c1 + [H] | 112.3 |
| C-H | CN(C)c1cccc(-c2c[c]ccc2)c1 + [H] | 112.4 |
| C-H | CN(C)c1cccc(-c2cc[c]cc2)c1 + [H] | 112.9 |
| C-H | CN(C)c1cc[c]c(-c2ccccc2)c1 + [H] | 113.6 |
| C-C | CN(C)c1c[c]ccc1 + [c]1ccccc1 | 117.7 |

CSCC(C)OC(=O)CCCO:

| bond | radicals formed | bond dissociation enthalpy (kcal/mol) |
| --- | --- | --- |
| C-S | [CH3] + CC(C[S])OC(=O)CCCO | 74.4 |
| C-S | C[S] + [CH2]C(C)OC(=O)CCCO | 75.0 |
| C-C | [CH2]SC + C[CH]OC(=O)CCCO | 82.8 |
| C-C | [CH2]C(=O)OC(C)CSC + [CH2]CO | 88.6 |
| C-C | [CH2]CC(=O)OC(C)CSC + [CH2]O | 88.7 |
| C-C | CSC[CH]OC(=O)CCCO + [CH3] | 90.4 |
| C-O | C[CH]CSC + [O]C(=O)CCCO | 91.3 |
| C-H | CS[CH]C(C)OC(=O)CCCO + [H] | 93.3 |
| C-H | CSCC(C)OC(=O)CC[CH]O + [H] | 94.1 |
| C-H | CSCC(C)OC(=O)[CH]CCO + [H] | 94.6 |
| C-H | [CH2]SCC(C)OC(=O)CCCO + [H] | 94.8 |
| C-C | CSCC(C)O[C]=O + [CH2]CCO | 95.8 |
| C-O | [CH2]CCC(=O)OC(C)CSC + [OH] | 96.4 |
| C-H | CSC[C](C)OC(=O)CCCO + [H] | 98.7 |
| C-H | CSCC(C)OC(=O)C[CH]CO + [H] | 99.3 |
| C-O | CSCC(C)[O] + O=[C]CCCO | 102.6 |
| C-H | [CH2]C(CSC)OC(=O)CCCO + [H] | 103.5 |
| O-H | CSCC(C)OC(=O)CCC[O] + [H] | 106.3 |

O=P(O)(O)OC(CO)CO:

| bond | radicals formed | bond dissociation enthalpy (kcal/mol) |
| --- | --- | --- |
| C-C | O=P(O)(O)O[CH]CO + [CH2]O | 93.6 |
| C-H | O=P(O)(O)OC([CH]O)CO + [H] | 96.7 |
| C-H | O=P(O)(O)O[C](CO)CO + [H] | 98.5 |
| C-O | [CH2]C(CO)OP(=O)(O)O + [OH] | 100.4 |
| C-O | [O]P(=O)(O)O + OC[CH]CO | 104.7 |
| O-H | [O]CC(CO)OP(=O)(O)O + [H] | 112.4 |
| O-H | [O]P(=O)(O)OC(CO)CO + [H] | 118.6 |
| O-P | O=[P](O)O + [O]C(CO)CO | 121.8 |
| O-P | O=[P](O)OC(CO)CO + [OH] | 126.8 |

C=CC(CN)NC=CP(C)C:

| bond | radicals formed | bond dissociation enthalpy (kcal/mol) |
| --- | --- | --- |
| C-N | C=C[CH]CN + CP(C)C=C[NH] | 59.0 |
| C-C | C=C[CH]NC=CP(C)C + [CH2]N | 61.9 |
| C-P | C=CC(CN)NC=C[P]C + [CH3] | 68.1 |
| C-H | C=C[C](CN)NC=CP(C)C + [H] | 78.2 |
| N-H | C=CC(CN)[N]C=CP(C)C + [H] | 85.8 |
| C-N | [CH2]C(C=C)NC=CP(C)C + [NH2] | 88.0 |
| C-P | [CH]=CNC(C=C)CN + C[P]C | 89.8 |
| C-C | [CH]=C + CP(C)C=CN[CH]CN | 90.7 |
| C-H | C=CC([CH]N)NC=CP(C)C + [H] | 92.4 |
| C-H | [CH2]P(C)C=CNC(C=C)CN + [H] | 97.4 |
| N-H | C=CC(C[NH])NC=CP(C)C + [H] | 100.1 |
| C-N | C=CC([NH])CN + [CH]=CP(C)C | 101.5 |
| C-H | C=CC(CN)NC=[C]P(C)C + [H] | 102.9 |
| C-H | C=CC(CN)N[C]=CP(C)C + [H] | 107.1 |
| C-H | C=[C]C(CN)NC=CP(C)C + [H] | 108.4 |
| C-H | [CH]=CC(CN)NC=CP(C)C + [H] | 109.9 |